Acidities of CC(=O)C(O)C(=O)CO (calculated, isolated molecules, 298.15 K, ±2 kJ/mol):

ion formed	atom	deprotonation enthalpy (kJ/mol)
CC(=O)[C-](O)C(=O)CO	C	1381.1
CC(=O)C(O)C(=O)[CH-]O	C	1440.9
[CH2-]C(=O)C(O)C(=O)CO	C	1441.4
CC(=O)C([O-])C(=O)CO	O	1465.8